Vibrations of C[C@H]1CCCO[C@H](C)C[C@H]1Cl, C9H17ClO, calculated (isolated molecules, harmonic)

Frequencies (harmonic, cm-1): 78, 136, 147, 195, 215, 218, 245, 255, 280, 292, 354, 363, 390, 459, 478, 494, 562, 593, 729, 787, 821, 848, 876, 904, 912, 961, 964, 1009, 1020, 1070, 1083, 1112, 1116, 1137, 1165, 1182, 1187, 1239, 1252, 1269, 1279, 1314, 1331, 1346, 1356, 1373, 1380, 1401, 1405, 1407, 1415, 1422, 1429, 1479, 1483, 1493, 1500, 1507, 1508, 1510, 1525, 2973, 3022, 3025, 3032, 3034, 3046, 3054, 3057, 3066, 3071, 3079, 3085, 3104, 3107, 3124, 3124, 3135
Zero-point energy: 157.8 kcal/mol
Entropy at 298.15 K (vibrations below 60 cm^-1 counted as 60): 432.0 J/(mol K)
Rotational constants (GHz): 1.184, 0.783, 0.605